# Computed conformers (gas phase, atoms numbered as in the SMILES, hydrogens last, machine-learned potential, ±0.4 kJ/mol)

## CSc1cnc(C(N)=O)cc1SC

conformer	shape	relative energy (kJ/mol)
1	C1-S2-C3-C4 -103°; N5-C6-C7-N8 -1°; C6-C7-N8-H18 1°; C10-C11-S12-C13 2°	0.00
2	C1-S2-C3-C4 109°; N5-C6-C7-N8 0°; C6-C7-N8-H18 1°; C10-C11-S12-C13 112°	17.13

## CSc1cnc([C@@](O)(c2nnno2)C(C)(C)[C@H](C)F)nn1

conformer	shape	relative energy (kJ/mol)
1	C1-S2-C3-C4 180°; N5-C6-C7-O8 -152°; C6-C7-O8-H26 -22°; C6-C7-C9-N10 110°; C6-C7-C14-C15 69°; hydrogen bond O8-H···N20 2.02 Å	0.00
2	C1-S2-C3-C4 -179°; N5-C6-C7-O8 31°; C6-C7-O8-H26 -28°; C6-C7-C9-N10 108°; C6-C7-C14-C15 70°; hydrogen bond O8-H···N5 2.07 Å	3.77
3	C1-S2-C3-C4 -180°; N5-C6-C7-O8 178°; C6-C7-O8-H26 9°; C6-C7-C9-N10 60°; C6-C7-C14-C15 50°; hydrogen bond O8-H···N20 1.88 Å	8.71
4	C1-S2-C3-C4 179°; N5-C6-C7-O8 171°; C6-C7-O8-H26 16°; C6-C7-C9-N10 58°; C6-C7-C14-C15 -73°; hydrogen bond O8-H···N20 1.90 Å	8.79
5	C1-S2-C3-C4 178°; N5-C6-C7-O8 172°; C6-C7-O8-H26 17°; C6-C7-C9-N10 47°; C6-C7-C14-C15 -172°; hydrogen bond O8-H···N20 1.91 Å	12.63

## CSc1cnc(/C=N/c2nnsc2OC(F)(F)F)nc1

conformer	shape	relative energy (kJ/mol)
1	C1-S2-C3-C4 -177°; N5-C6-C7-N8 -177°; C7-N8-C9-N10 2°; S12-C13-O14-C15 84°; C13-O14-C15-F16 176°	0.00
2	C1-S2-C3-C4 2°; N5-C6-C7-N8 -179°; C7-N8-C9-N10 6°; S12-C13-O14-C15 57°; C13-O14-C15-F16 -65°	0.01
3	C1-S2-C3-C4 179°; N5-C6-C7-N8 -3°; C7-N8-C9-N10 -2°; S12-C13-O14-C15 -52°; C13-O14-C15-F16 64°	0.04
4	C1-S2-C3-C4 1°; N5-C6-C7-N8 -178°; C7-N8-C9-N10 2°; S12-C13-O14-C15 -3°; C13-O14-C15-F16 61°	1.74
5	C1-S2-C3-C4 -176°; N5-C6-C7-N8 -178°; C7-N8-C9-N10 2°; S12-C13-O14-C15 -4°; C13-O14-C15-F16 61°	2.13

## CSc1cnc(CCO)c(S)n1

conformer	shape	relative energy (kJ/mol)
1	C1-S2-C3-C4 -179°; N5-C6-C7-C8 -10°; C6-C7-C8-O9 66°; C7-C8-O9-H21 -66°; C6-C10-S11-H22 -179°; hydrogen bond O9-H···N5 2.13 Å	0.00
2	C1-S2-C3-C4 179°; N5-C6-C7-C8 70°; C6-C7-C8-O9 66°; C7-C8-O9-H21 -68°; C6-C10-S11-H22 -175°	11.34
3	C1-S2-C3-C4 180°; N5-C6-C7-C8 90°; C6-C7-C8-O9 179°; C7-C8-O9-H21 179°; C6-C10-S11-H22 180°	11.91
4	C1-S2-C3-C4 -179°; N5-C6-C7-C8 90°; C6-C7-C8-O9 -179°; C7-C8-O9-H21 -68°; C6-C10-S11-H22 179°	12.16

## CSc1cnc(CNc2[nH]c3cnc(Cl)nc3c2C(C)C)o1

conformer	shape	relative energy (kJ/mol)
1	C1-S2-C3-C4 109°; N5-C6-C7-N8 -100°; C6-C7-N8-C9 59°; C7-N8-C9-N10 17°; C17-C18-C19-C20 61°; hydrogen bond N10-H···N5 2.21 Å	0.00
2	C1-S2-C3-C4 113°; N5-C6-C7-N8 88°; C6-C7-N8-C9 -68°; C7-N8-C9-N10 -5°; C17-C18-C19-C20 62°; hydrogen bond N10-H···N5 2.10 Å	0.95
3	C1-S2-C3-C4 112°; N5-C6-C7-N8 -97°; C6-C7-N8-C9 61°; C7-N8-C9-N10 13°; C17-C18-C19-C20 -118°; hydrogen bond N10-H···N5 2.17 Å	2.93
4	C1-S2-C3-C4 -121°; N5-C6-C7-N8 95°; C6-C7-N8-C9 56°; C7-N8-C9-N10 58°; C17-C18-C19-C20 -116°	3.29
5	C1-S2-C3-C4 0°; N5-C6-C7-N8 -74°; C6-C7-N8-C9 88°; C7-N8-C9-N10 -35°; C17-C18-C19-C20 -117°; hydrogen bond N10-H···N5 2.01 Å	5.30

## CSc1cnc(/N=N/c2scnc2B(O)O)c(CO)n1

conformer	shape	relative energy (kJ/mol)
1	C1-S2-C3-C4 180°; N5-C6-N7-N8 4°; N7-N8-C9-S10 1°; N12-C13-B14-O15 0°; C13-B14-O15-H26 0°; hydrogen bond O16-H···N8 2.11 Å; hydrogen bond O19-H···N20 1.99 Å	0.00
2	C1-S2-C3-C4 180°; N5-C6-N7-N8 152°; N7-N8-C9-S10 -5°; N12-C13-B14-O15 177°; C13-B14-O15-H26 179°; hydrogen bond O19-H···O15 2.04 Å	6.52
3	C1-S2-C3-C4 -179°; N5-C6-N7-N8 2°; N7-N8-C9-S10 0°; N12-C13-B14-O15 179°; C13-B14-O15-H26 0°; hydrogen bond O15-H···N8 2.02 Å; hydrogen bond O19-H···N20 2.00 Å	6.87
4	C1-S2-C3-C4 178°; N5-C6-N7-N8 148°; N7-N8-C9-S10 -2°; N12-C13-B14-O15 4°; C13-B14-O15-H26 -1°; hydrogen bond O15-H···N12 2.25 Å; hydrogen bond O16-H···O19 1.96 Å	12.47
5	C1-S2-C3-C4 -180°; N5-C6-N7-N8 -12°; N7-N8-C9-S10 1°; N12-C13-B14-O15 1°; C13-B14-O15-H26 0°; hydrogen bond O16-H···N8 2.11 Å	14.02